# Reaction energies, computed (isolated molecules, 298.15 K, ±0.6 kcal/mol)

reaction,type,reaction enthalpy (kcal/mol)
O=C(O)CC(O)CO + CO (methanol) → COC(=O)CC(O)CO + O (water),esterification with methanol,-5.5
O=C(O)CC(O)CO + ClCl (chlorine) → O=C(O)CC(O)(Cl)CO + Cl (hydrogen chloride),chlorination of a saturated carbon,-32.5
NC(=O)CC=CC(=O)CC(N)=O + ClCl (chlorine) → NC(=O)CC=CC(=O)C(Cl)C(N)=O + Cl (hydrogen chloride),chlorination of a saturated carbon,-22.9
NC(=O)CC=CC(=O)CC(N)=O + O (water) → N (ammonia) + NC(=O)CC(=O)C=CCC(=O)O,hydrolysis of the C(=O)-N bond,4.0
O=P(O)(O)OCF + ClCl (chlorine) → O=P(O)(O)OC(F)Cl + Cl (hydrogen chloride),chlorination of a saturated carbon,-28.4
O=P(O)(O)OCF + O (water) → O=P(O)(O)O (phosphoric acid) + OCF,hydrolysis of the phosphate,-1.1